# Heats of reaction (computed, isolated molecules, 298.15 K, machine-learned potential, ±3 kJ/mol)

reaction: type | ΔH (kJ/mol) | Gibbs energy of reaction (kJ/mol)
CC(=NO)c1cccs1 + O[N+](=O)[O-] ⇌ CC(=NO)c1ccc([N+](=O)[O-])s1 + O: nitration of the aromatic ring with nitric acid | -111 | -109
CC(=NO)c1cccs1 + ClCl ⇌ CC(=NO)c1sccc1Cl + Cl: chlorination of the aromatic ring | -109 | -109
CC(=NO)c1cccs1 + ClCl ⇌ CC(=NO)c1ccc(Cl)s1 + Cl: chlorination of the aromatic ring | -107 | -110
CC(=NO)c1cccs1 + O[N+](=O)[O-] ⇌ CC(=NO)c1sccc1[N+](=O)[O-] + O: nitration of the aromatic ring with nitric acid | -106 | -101
CC(=O)CC(=NO)c1ccc(Cl)cc1 + NO ⇌ CC(CC(=NO)c1ccc(Cl)cc1)=NO + O: oxime formation | -46 | -38
CC(=O)CC(=NO)c1ccc(Cl)cc1 + [H][H] ⇌ CC(=O)CC(NO)c1ccc(Cl)cc1: hydrogenation of the C=N bond | -52 | -19
CC(=O)CC(=NO)c1ccc(Cl)cc1 + O ⇌ CC(O)(O)CC(=NO)c1ccc(Cl)cc1: hydration of the carbonyl group | -25 | 27
CC(=O)CC(=NO)c1ccc(Cl)cc1 + ClCl ⇌ CC(=O)CC(=NO)c1ccc(Cl)cc1Cl + Cl: chlorination of the aromatic ring | -110 | -109
CC(=O)CC(Cc1ccc(Cl)cc1)=NO + NO ⇌ CC(CC(Cc1ccc(Cl)cc1)=NO)=NO + O: oxime formation | -46 | -37
CC(=O)CC(Cc1ccc(Cl)cc1)=NO + C ⇌ CC=O + CCC(Cc1ccc(Cl)cc1)=NO: exchange of groups with methane | 42 | 32
CC(=O)CC(Cc1ccc(Cl)cc1)=NO + O ⇌ CC(O)(O)CC(Cc1ccc(Cl)cc1)=NO: hydration of the carbonyl group | -27 | 24
CC(=O)CC(Cc1ccc(Cl)cc1)=NO + ClCl ⇌ CC(=O)CC(Cc1ccc(Cl)cc1Cl)=NO + Cl: chlorination of the aromatic ring | -125 | -120